Computed geometry of CC(C)(CC(=O)[C@H]1CC[C@H]2CC[C@@H]3NCC[C@@H]3[C@H]2O1)C1CCCC1, C21H35NO2 (isolated molecules, Å, at the energy minimum)

Rotational constants (GHz): 0.337, 0.169, 0.123

59
CC(C)(CC(=O)[C@H]1CC[C@H]2CC[C@@H]3NCC[C@@H]3[C@H]2O1)C1CCCC1 C21H35NO2
H -3.4326 1.0997 2.7270
H -0.1571 2.2948 3.9597
O 2.3344 -2.7139 -1.5750
C -1.3983 0.7203 -4.2876
C 0.7980 0.5577 -2.1665
C 1.4241 -2.1157 -1.0405
H -0.1429 -1.2073 2.4681
C 3.0345 -1.3171 0.7622
H 0.8242 1.3646 -2.8993
H 1.9803 -1.6037 3.2019
C -0.1014 0.9268 2.2969
H -1.9303 0.3734 -5.1746
C -3.1932 0.9565 -2.7305
H 3.9892 -0.2994 2.4216
H -1.6010 2.3890 -2.9256
H 2.0523 -1.4083 -3.6303
H -0.6412 -1.6139 -0.9866
H 3.5725 -2.2177 1.0565
H -2.8275 -1.0093 -1.8297
C 1.0463 -1.1516 -3.9571
H -3.7033 1.5313 -1.9581
C 1.8933 -0.5655 2.8637
C 0.5424 0.4337 4.7336
H 3.5372 -0.9259 -0.1219
C -0.3554 1.2307 3.8005
H -2.7383 2.4606 -4.2713
H 2.6592 -0.0584 4.8138
N -1.7834 1.0270 4.0426
C -2.2364 1.7860 -3.5792
C 0.1120 -1.8457 -1.7359
H 0.1325 -0.5712 4.8800
H 1.2744 -2.5624 0.9998
C -1.2609 -0.4502 -3.2763
H -1.7620 0.2717 -1.2817
H -1.8063 0.0106 1.3165
C -1.5020 1.0024 1.6565
H 0.5678 1.6738 1.8654
C -2.2796 -0.1262 -2.1565
H -1.5707 -1.3746 -3.7717
H 0.5780 0.9065 5.7139
C 3.0342 -0.2885 1.8944
H -0.4380 1.1030 -4.6273
H -1.5339 1.6644 0.7919
H -1.9504 0.0310 4.1470
H 0.6164 -2.0333 -4.4358
H -0.1696 -2.7635 -2.2567
C 0.1814 -0.7015 -2.7790
H 2.9072 0.7162 1.4849
H 1.1216 -0.3620 -4.7042
H 0.2580 0.8980 -1.2856
C -2.4146 1.4764 2.7999
H -2.4617 2.5668 2.8210
H -3.9564 0.5078 -3.3707
C 0.5492 -0.4296 2.1104
C 1.5881 -1.6841 0.4129
C 1.9279 0.3301 4.1045
H 1.8287 0.3660 -1.8608
H 2.2655 1.3330 3.8240
O 0.7175 -0.6092 0.7054